Computed conformers (isolated molecules, atoms numbered as in the SMILES, hydrogens last, ±0.004 eV)

**ClC/C=C\C=C/c1ccco1**

conformer: shape, ΔE (eV)
1: Cl1-C2-C3-C4 108°; C3-C4-C5-C6 176°; C5-C6-C7-C8 179°, 0.000
2: Cl1-C2-C3-C4 -112°; C3-C4-C5-C6 -168°; C5-C6-C7-C8 23°, 0.034
3: Cl1-C2-C3-C4 -114°; C3-C4-C5-C6 170°; C5-C6-C7-C8 -24°, 0.043

**CC(C)(C)c1c(Br)cnc2c1[C@@H](Nc1n[nH]c3c1CCC3)CN2**

1: C1-C2-C5-C6 65°; C11-C12-N13-C14 -178°; C12-N13-C14-N15 19°, 0.000
2: C1-C2-C5-C6 -175°; C11-C12-N13-C14 -179°; C12-N13-C14-N15 18°, 0.003
3: C1-C2-C5-C6 -175°; C11-C12-N13-C14 180°; C12-N13-C14-N15 -142°, 0.033
4: C1-C2-C5-C6 -175°; C11-C12-N13-C14 -180°; C12-N13-C14-N15 -143°, 0.034

**CC#CN(OC(C)=O)C(=O)O**

1: C3-N4-O5-C6 85°; N4-O5-C6-C7 177°; C3-N4-C9-O10 -164°; N4-C9-O11-H18 178°, 0.000
2: C3-N4-O5-C6 82°; N4-O5-C6-C7 174°; C3-N4-C9-O10 -163°; N4-C9-O11-H18 -8°, 0.078
3: C3-N4-O5-C6 109°; N4-O5-C6-C7 1°; C3-N4-C9-O10 171°; N4-C9-O11-H18 -176°, 0.158
4: C3-N4-O5-C6 136°; N4-O5-C6-C7 -167°; C3-N4-C9-O10 -6°; N4-C9-O11-H18 18°; hydrogen bond O11-H···O8 1.79 Å, 0.191
5: C3-N4-O5-C6 85°; N4-O5-C6-C7 -177°; C3-N4-C9-O10 -21°; N4-C9-O11-H18 -8°, 0.199

**C#C/C=C/C(=O)CC**

1: C3-C4-C5-O6 0°; C4-C5-C7-C8 180°, 0.000
2: C3-C4-C5-O6 180°; C4-C5-C7-C8 -180°, 0.015
3: C3-C4-C5-O6 179°; C4-C5-C7-C8 -84°, 0.060
4: C3-C4-C5-O6 1°; C4-C5-C7-C8 -117°, 0.073

**O=C(CBr)CBr**

1: O1-C2-C3-Br4 114°; O1-C2-C5-Br6 113°, 0.000
2: O1-C2-C3-Br4 -140°; O1-C2-C5-Br6 79°, 0.110

**CCc1cc(S(C)(=O)=O)cc(NC(C)=O)n1**

1: C1-C2-C3-C4 -105°; C4-C5-S6-C7 -105°; C10-C11-N12-C13 -10°; C11-N12-C13-C14 180°, 0.000
2: C1-C2-C3-C4 105°; C4-C5-S6-C7 106°; C10-C11-N12-C13 11°; C11-N12-C13-C14 177°, 0.002
3: C1-C2-C3-C4 -3°; C4-C5-S6-C7 102°; C10-C11-N12-C13 9°; C11-N12-C13-C14 176°, 0.023
4: C1-C2-C3-C4 109°; C4-C5-S6-C7 83°; C10-C11-N12-C13 180°; C11-N12-C13-C14 1°, 0.156